**Vibrations, calculated (gas phase, harmonic)**

CC(=O)N[C@H]1[C@H]2C[C@H](N)[C@H]2CC[C@H]1SC(N)=O, C11H19N3O2S

Harmonic vibrations (cm^-1): 41, 45, 58, 76, 87, 100, 116, 152, 157, 183, 186, 218, 235, 250, 264, 300, 314, 345, 394, 427, 447, 473, 490, 500, 536, 587, 601, 616, 637, 677, 690, 695, 729, 760, 792, 810, 836, 894, 927, 954, 957, 966, 996, 1011, 1016, 1046, 1062, 1066, 1081, 1099, 1106, 1138, 1173, 1175, 1195, 1213, 1220, 1243, 1257, 1278, 1296, 1302, 1303, 1311, 1325, 1339, 1354, 1374, 1381, 1388, 1403, 1414, 1442, 1482, 1489, 1494, 1498, 1507, 1577, 1619, 1659, 1726, 1743, 3016, 3026, 3032, 3052, 3055, 3061, 3062, 3073, 3074, 3081, 3122, 3135, 3144, 3152, 3497, 3520, 3586, 3603, 3744
Zero-point energy: 192.1 kcal/mol
Entropy at 298.15 K (vibrations below 60 cm^-1 counted as 60): 566.5 J/(mol K)
Rotational constants (GHz): 0.584, 0.340, 0.268

CC(=O)N[C@H]1[C@]2(N)[C@@H](OC(F)(F)F)[C@H](O)C[C@@H](N)[C@@]12C(=O)O, C11H16F3N3O5

Harmonic vibrations (cm^-1): 22, 34, 49, 53, 62, 72, 85, 100, 149, 157, 169, 181, 208, 240, 242, 257, 279, 310, 323, 330, 346, 362, 379, 397, 419, 434, 444, 457, 476, 492, 506, 529, 569, 581, 592, 624, 633, 662, 673, 682, 686, 700, 744, 768, 814, 845, 858, 861, 885, 888, 936, 969, 1010, 1022, 1038, 1043, 1059, 1061, 1080, 1104, 1122, 1140, 1180, 1202, 1207, 1219, 1239, 1256, 1263, 1271, 1280, 1301, 1306, 1328, 1339, 1346, 1362, 1374, 1391, 1410, 1415, 1422, 1456, 1460, 1481, 1487, 1494, 1506, 1638, 1656, 1764, 1771, 3050, 3060, 3065, 3100, 3118, 3120, 3165, 3176, 3192, 3490, 3517, 3551, 3579, 3609, 3768, 3825
Zero-point energy: 185.0 kcal/mol
Entropy at 298.15 K (vibrations below 60 cm^-1 counted as 60): 632.1 J/(mol K)
Rotational constants (GHz): 0.323, 0.271, 0.195

CC(=O)N[C@H]1[C@H]2[C@@H](Br)CC[C@]2(O)OC[C@H]1S(C)(=O)=O, C11H18BrNO5S

Harmonic vibrations (cm^-1): 33, 45, 60, 69, 80, 88, 120, 142, 162, 165, 190, 213, 230, 238, 250, 280, 291, 304, 312, 346, 354, 391, 432, 449, 485, 504, 513, 525, 544, 555, 614, 631, 661, 669, 672, 730, 775, 793, 837, 851, 892, 932, 957, 983, 985, 991, 996, 1009, 1026, 1040, 1051, 1061, 1086, 1097, 1107, 1144, 1178, 1183, 1201, 1210, 1232, 1238, 1268, 1278, 1298, 1302, 1312, 1326, 1339, 1345, 1351, 1359, 1369, 1371, 1395, 1407, 1411, 1434, 1458, 1477, 1482, 1490, 1496, 1505, 1516, 1566, 1736, 3019, 3045, 3052, 3057, 3068, 3070, 3084, 3086, 3118, 3127, 3128, 3144, 3156, 3157, 3164, 3167, 3635, 3811
Zero-point energy: 188.1 kcal/mol
Entropy at 298.15 K (vibrations below 60 cm^-1 counted as 60): 597.6 J/(mol K)
Rotational constants (GHz): 0.439, 0.228, 0.174

CC(=O)N[C@H]1[C@H]2[C@H](C=O)CCCO[C@H]2N[C@@H]2CCCC[C@]21B(O)O, C16H27BN2O5

Harmonic vibrations (cm^-1): 26, 38, 45, 55, 75, 78, 82, 94, 124, 129, 151, 168, 176, 208, 216, 243, 257, 283, 288, 302, 326, 338, 364, 378, 387, 404, 435, 441, 457, 463, 498, 512, 530, 544, 558, 589, 605, 617, 638, 657, 668, 687, 733, 784, 816, 818, 850, 856, 868, 878, 886, 895, 923, 927, 935, 943, 962, 977, 990, 1014, 1020, 1028, 1036, 1051, 1058, 1069, 1075, 1097, 1111, 1114, 1119, 1131, 1134, 1150, 1167, 1170, 1186, 1196, 1213, 1227, 1236, 1253, 1278, 1282, 1290, 1294, 1312, 1314, 1334, 1338, 1350, 1361, 1366, 1369, 1376, 1384, 1386, 1395, 1399, 1403, 1405, 1406, 1410, 1422, 1427, 1429, 1443, 1480, 1481, 1486, 1494, 1495, 1496, 1498, 1502, 1509, 1510, 1555, 1743, 1782, 2915, 2963, 2993, 3009, 3017, 3020, 3022, 3022, 3026, 3028, 3032, 3052, 3064, 3067, 3067, 3076, 3077, 3079, 3083, 3098, 3100, 3138, 3142, 3507, 3575, 3613, 3847
Zero-point energy: 277.1 kcal/mol
Entropy at 298.15 K (vibrations below 60 cm^-1 counted as 60): 655.2 J/(mol K)
Rotational constants (GHz): 0.318, 0.210, 0.202